Distorted molecules, calculated positions (Å) and forces (eV/Å, ±0.009). Atoms in the order of the SMILES, hydrogens last

CC/C(=N\CCC(=O)O)OC:

Energy above the relaxed shape: 0.38 eV

24
positions, forces
C 1.05 -0.45 2.60 0.74 -2.02 0.77
C 1.72 -0.65 1.25 -1.21 0.72 -0.65
C 0.64 -0.86 0.20 1.12 -1.23 0.79
N 0.02 -0.01 -0.50 -0.86 -1.25 -0.38
C 0.26 1.37 -0.40 1.68 0.96 -0.15
C -0.98 2.17 -0.63 -1.88 -3.43 -0.30
C -1.60 1.95 -1.99 -1.25 1.27 -1.45
O -2.16 2.85 -2.62 1.05 -1.43 1.11
O -1.59 0.70 -2.47 0.35 -0.09 0.51
O 0.40 -2.19 0.11 -0.83 0.23 -0.98
C -0.64 -2.58 -0.85 0.77 -0.26 0.70
H 1.82 -0.33 3.37 -0.04 0.23 0.05
H 0.50 -1.38 2.90 0.23 0.71 -0.35
H 0.38 0.37 2.65 -0.58 0.83 -0.14
H 2.28 0.23 0.97 0.30 0.30 0.01
H 2.39 -1.49 1.23 0.04 -0.28 0.10
H 0.68 1.65 0.56 0.13 0.15 0.46
H 1.05 1.62 -1.14 -0.51 0.16 0.21
H -0.85 3.17 -0.51 0.46 2.98 0.46
H -1.78 1.81 0.07 0.79 0.49 -0.41
H -1.08 0.12 -1.83 -0.30 0.44 -0.37
H -0.71 -3.67 -0.75 -0.01 0.33 0.02
H -1.57 -2.10 -0.57 -0.04 0.04 -0.21
H -0.33 -2.33 -1.86 -0.14 0.16 0.21

CC(=O)OOC(=O)CN:

Energy above the relaxed shape: 2.18 eV

16
positions, forces
C -2.83 -1.15 -1.12 6.07 -3.84 0.41
C -1.77 -0.19 -0.69 1.17 -5.61 -5.72
O -1.85 0.81 -0.20 -1.09 6.97 4.55
O -0.58 -0.60 -1.33 0.99 1.19 0.29
O 0.47 0.48 -0.98 -1.26 -2.20 -1.79
C 1.03 0.06 0.15 -3.31 -0.54 3.40
O 0.48 -0.75 0.91 2.33 1.39 -1.74
C 2.05 1.08 0.47 2.58 1.21 2.10
N 2.78 0.93 1.79 -4.86 8.42 -1.10
H -2.72 -1.92 -0.33 -0.58 -0.13 -0.74
H -3.68 -0.71 -1.05 -5.78 2.84 0.40
H -2.64 -1.57 -2.12 -0.06 0.22 0.79
H 1.71 2.14 0.50 -0.56 -1.14 -0.36
H 2.79 1.07 -0.31 0.38 -0.06 -0.22
H 2.06 0.98 2.55 0.59 0.43 -0.90
H 3.04 0.10 1.89 3.39 -9.14 0.61